Computed proton affinities (isolated molecules, 298.15 K, ±0.5 kcal/mol)

COC(=O)c1nc(O)c[nH]1:

ion formed,atom,proton affinity (kcal/mol)
COC(=O)c1[nH]cc(O)[nH+]1,N,220.4
COC(=[OH+])c1nc(O)c[nH]1,O,206.6
C[OH+]C(=O)c1nc(O)c[nH]1,O,187.3
COC(=O)c1nc([OH2+])c[nH]1,O,175.2

COC(=O)c1nc(S)c[nH]1:

ion formed,atom,proton affinity (kcal/mol)
COC(=O)c1[nH]cc(S)[nH+]1,N,222.9
COC(=[OH+])c1nc(S)c[nH]1,O,205.8
COC(=O)c1nc([SH2+])c[nH]1,S,190.3
C[OH+]C(=O)c1nc(S)c[nH]1,O,187.6

COc1c[nH]c(-c2ccccc2)n1:

ion formed,atom,proton affinity (kcal/mol)
COc1c[nH]c(-c2ccccc2)[nH+]1,N,232.7
C[OH+]c1c[nH]c(-c2ccccc2)n1,O,192.4

COc1c[nH]c(Br)n1:

ion formed,atom,proton affinity (kcal/mol)
COc1c[nH]c(Br)[nH+]1,N,222.7
C[OH+]c1c[nH]c(Br)n1,O,186.6

COc1c[nH]c(C#N)n1:

ion formed,atom,proton affinity (kcal/mol)
COc1c[nH]c(C#N)[nH+]1,N,212.1
COc1c[nH]c(C#[NH+])n1,N,192.5
C[OH+]c1c[nH]c(C#N)n1,O,178.6

COc1c[nH]c(C(=O)O)n1:

ion formed,atom,proton affinity (kcal/mol)
COc1c[nH]c(C(=O)O)[nH+]1,N,220.2
COc1c[nH]c(C(O)=[OH+])n1,O,203.7
C[OH+]c1c[nH]c(C(=O)O)n1,O,183.0
COc1c[nH]c(C(=O)[OH2+])n1,O,181.4

COc1c[nH]c(C(C)(C)C)n1:

ion formed,atom,proton affinity (kcal/mol)
COc1c[nH]c(C(C)(C)C)[nH+]1,N,235.5
C[OH+]c1c[nH]c(C(C)(C)C)n1,O,194.8

COc1c[nH]c(C(C)=O)n1:

ion formed,atom,proton affinity (kcal/mol)
COc1c[nH]c(C(C)=O)[nH+]1,N,220.4
COc1c[nH]c(C(C)=[OH+])n1,O,211.2
C[OH+]c1c[nH]c(C(C)=O)n1,O,184.8